# Effects of one substituent, computed (isolated molecules, 298.15 K, machine-learned potential, ±2 kJ/mol)

## Bond dissociation enthalpy

substituent      molecule               product                         bond dissociation enthalpy (kJ/mol)
bromo            CSCCC(C)Br             CSC[CH]C(C)Br + [H]             401.0
mercapto         CSCCC(C)S              CSC[CH]C(C)S + [H]              401.3
hydroxymethyl    CSCCC(C)CO             CSC[CH]C(C)CO + [H]             403.3
isopropyl        CSCCC(C)C(C)C          CSC[CH]C(C)C(C)C + [H]          404.0
tert-butyl       CSCCC(C)C(C)(C)C       CSC[CH]C(C)C(C)(C)C + [H]       404.0
benzyl           CSCCC(C)Cc1ccccc1      CSC[CH]C(C)Cc1ccccc1 + [H]      405.2
methylthio       CSCCC(C)SC             CSC[CH]C(C)SC + [H]             406.2
methylsulfonyl   CSCCC(C)S(C)(=O)=O     CSC[CH]C(C)S(C)(=O)=O + [H]     407.0
cyclopropyl      CSCCC(C)C1CC1          CSC[CH]C(C)C1CC1 + [H]          407.7
H                CCCCSC                 CC[CH]CSC + [H]                 407.8
ethyl            CCC(C)CCSC             CCC(C)[CH]CSC + [H]             408.2
chloro           CSCCC(C)Cl             CSC[CH]C(C)Cl + [H]             408.5
methyl           CSCCC(C)C              CSC[CH]C(C)C + [H]              409.1
aminomethyl      CSCCC(C)CN             CSC[CH]C(C)CN + [H]             409.6
phenyl           CSCCC(C)c1ccccc1       CSC[CH]C(C)c1ccccc1 + [H]       409.7
amino            CSCCC(C)N              CSC[CH]C(C)N + [H]              409.8
acetamido        CSCCC(C)NC(C)=O        CSC[CH]C(C)NC(C)=O + [H]        409.8
nitroamino       CSCCC(C)N[N+](=O)[O-]  CSC[CH]C(C)N[N+](=O)[O-] + [H]  410.4
acetyl           CSCCC(C)C(C)=O         CSC[CH]C(C)C(C)=O + [H]         410.5
vinyl            C=CC(C)CCSC            C=CC(C)[CH]CSC + [H]            410.7
trifluoromethyl  CSCCC(C)C(F)(F)F       CSC[CH]C(C)C(F)(F)F + [H]       411.4
carbamoyl        CSCCC(C)C(N)=O         CSC[CH]C(C)C(N)=O + [H]         411.5
methoxycarbonyl  COC(=O)C(C)CCSC        COC(=O)C(C)[CH]CSC + [H]        411.7
formyl           CSCCC(C)C=O            CSC[CH]C(C)C=O + [H]            411.7
dimethylamino    CSCCC(C)N(C)C          CSC[CH]C(C)N(C)C + [H]          411.8
acetoxy          CSCCC(C)OC(C)=O        CSC[CH]C(C)OC(C)=O + [H]        412.9
methoxy          COC(C)CCSC             COC(C)[CH]CSC + [H]             414.1
nitro            CSCCC(C)[N+](=O)[O-]   CSC[CH]C(C)[N+](=O)[O-] + [H]   414.2
ethynyl          C#CC(C)CCSC            C#CC(C)[CH]CSC + [H]            414.4
hydroxy          CSCCC(C)O              CSC[CH]C(C)O + [H]              414.4
fluoro           CSCCC(C)F              CSC[CH]C(C)F + [H]              414.9
cyano            CSCCC(C)C#N            CSC[CH]C(C)C#N + [H]            415.5
carboxy          CSCCC(C)C(=O)O         CSC[CH]C(C)C(=O)O + [H]         415.7

substituent      molecule           product                     bond dissociation enthalpy (kJ/mol)
phenyl           CCCCc1ccccc1       [CH2]CCCc1ccccc1 + [H]      423.4
dimethylamino    CCCCN(C)C          [CH2]CCCN(C)C + [H]         423.6
hydroxymethyl    CCCCCO             [CH2]CCCCO + [H]            423.7
acetyl           CCCCC(C)=O         [CH2]CCCC(C)=O + [H]        423.8
bromo            CCCCBr             [CH2]CCCBr + [H]            423.8
chloro           CCCCCl             [CH2]CCCCl + [H]            423.9
H                butane (CCCC)      [CH2]CCC + [H]              423.9
isopropyl        CCCCC(C)C          [CH2]CCCC(C)C + [H]         424.0
methoxy          CCCCOC             [CH2]CCCOC + [H]            424.0
methyl           pentane (CCCCC)    [CH2]CCCC + [H]             424.0
ethyl            hexane (CCCCCC)    [CH2]CCCCC + [H]            424.0
tert-butyl       CCCCC(C)(C)C       [CH2]CCCC(C)(C)C + [H]      424.0
mercapto         CCCCS              [CH2]CCCS + [H]             424.1
acetamido        CCCCNC(C)=O        [CH2]CCCNC(C)=O + [H]       424.1
cyano            CCCCC#N            [CH2]CCCC#N + [H]           424.1
cyclopropyl      CCCCC1CC1          [CH2]CCCC1CC1 + [H]         424.1
ethynyl          C#CCCCC            C#CCCC[CH2] + [H]           424.2
benzyl           CCCCCc1ccccc1      [CH2]CCCCc1ccccc1 + [H]     424.2
methylthio       CCCCSC             [CH2]CCCSC + [H]            424.3
vinyl            C=CCCCC            [CH2]CCCC=C + [H]           424.3
carboxy          CCCCC(=O)O         [CH2]CCCC(=O)O + [H]        424.3
methoxycarbonyl  CCCCC(=O)OC        [CH2]CCCC(=O)OC + [H]       424.3
fluoro           CCCCF              [CH2]CCCF + [H]             424.5
amino            CCCCN              [CH2]CCCN + [H]             424.5
aminomethyl      CCCCCN             [CH2]CCCCN + [H]            424.5
hydroxy          1-butanol (CCCCO)  [CH2]CCCO + [H]             424.6
acetoxy          CCCCOC(C)=O        [CH2]CCCOC(C)=O + [H]       424.6
carbamoyl        CCCCC(N)=O         [CH2]CCCC(N)=O + [H]        424.7
trifluoromethyl  CCCCC(F)(F)F       [CH2]CCCC(F)(F)F + [H]      424.8
formyl           CCCCC=O            [CH2]CCCC=O + [H]           424.9
nitro            CCCC[N+](=O)[O-]   [CH2]CCC[N+](=O)[O-] + [H]  425.1
methylsulfonyl   CCCCS(C)(=O)=O     [CH2]CCCS(C)(=O)=O + [H]    425.7

## Proton affinity

substituent      molecule              product                   proton affinity (kJ/mol)
cyano            N#CC1CCN(S)CC1        N#CC1CC[NH+](S)CC1        877.9
trifluoromethyl  FC(F)(F)C1CCN(S)CC1   FC(F)(F)C1CC[NH+](S)CC1   887.5
chloro           SN1CCC(Cl)CC1         S[NH+]1CCC(Cl)CC1         894.5
fluoro           FC1CCN(S)CC1          FC1CC[NH+](S)CC1          894.5
bromo            SN1CCC(Br)CC1         S[NH+]1CCC(Br)CC1         894.8
mercapto         SC1CCN(S)CC1          SC1CC[NH+](S)CC1          899.0
methylthio       CSC1CCN(S)CC1         CSC1CC[NH+](S)CC1         903.1
formyl           O=CC1CCN(S)CC1        O=CC1CC[NH+](S)CC1        904.4
vinyl            C=CC1CCN(S)CC1        C=CC1CC[NH+](S)CC1        906.9
ethynyl          C#CC1CCN(S)CC1        C#CC1CC[NH+](S)CC1        907.1
acetoxy          CC(=O)OC1CCN(S)CC1    CC(=O)OC1CC[NH+](S)CC1    907.6
H                SN1CCCCC1             S[NH+]1CCCCC1             909.8
phenyl           SN1CCC(c2ccccc2)CC1   S[NH+]1CCC(c2ccccc2)CC1   912.0
hydroxy          OC1CCN(S)CC1          OC1CC[NH+](S)CC1          913.5
cyclopropyl      SN1CCC(C2CC2)CC1      S[NH+]1CCC(C2CC2)CC1      913.8
ethyl            CCC1CCN(S)CC1         CCC1CC[NH+](S)CC1         914.8
benzyl           SN1CCC(Cc2ccccc2)CC1  S[NH+]1CCC(Cc2ccccc2)CC1  916.1
isopropyl        CC(C)C1CCN(S)CC1      CC(C)C1CC[NH+](S)CC1      916.6
methoxy          COC1CCN(S)CC1         COC1CC[NH+](S)CC1         917.3
tert-butyl       CC(C)(C)C1CCN(S)CC1   CC(C)(C)C1CC[NH+](S)CC1   918.1
methoxycarbonyl  COC(=O)C1CCN(S)CC1    COC(=O)C1CC[NH+](S)CC1    923.5
amino            NC1CCN(S)CC1          NC1CC[NH+](S)CC1          926.1
methyl           CC1CCN(S)CC1          CC1CC[NH+](S)CC1          932.1